Calculated geometry (gas phase, Å, at the energy minimum)

O=C(CC(F)(F)F)/N=C\CCO, C6H8F3NO2

20
O=C(CC(F)(F)F)/N=C\CCO C6H8F3NO2
O 0.1563 2.0248 -2.1316
C -0.9326 -1.6994 1.8259
C -0.6949 0.6337 0.9383
C 0.8658 0.8558 -2.4675
N 0.6789 0.8494 0.9332
H 2.4452 0.8231 -0.0199
H 1.8711 1.1715 -2.7470
F 0.3742 -1.9815 1.7954
H -2.2709 -0.1012 2.1638
O -1.4615 1.1732 0.1675
H 0.4221 0.3545 -3.3321
C -1.1968 -0.2348 2.0746
F -1.4818 -2.4488 2.7829
H -0.0417 -0.6058 -1.1615
C 0.9364 -0.1509 -1.3137
H 1.6418 -0.9403 -1.5783
C 1.3980 0.5342 -0.0682
H -0.5601 1.8045 -1.5223
F -1.4471 -2.0987 0.6560
H -0.7025 0.0366 3.0044

Rotational constants (GHz): 1.857, 0.533, 0.506

O=C(CC(F)(F)F)/N=C\S, C4H4F3NOS

14
O=C(CC(F)(F)F)/N=C\S C4H4F3NOS
C -0.2981 -1.2063 -0.5230
F -1.9814 -2.6860 -1.1585
S 0.9336 2.7731 1.2091
O -0.7534 1.0072 0.3001
C -1.7749 -1.4482 -0.6825
H 0.1119 -1.9700 0.1363
F -2.3371 -0.5981 -1.5414
H 2.9381 1.5191 0.7978
H 0.1835 -1.3315 -1.4919
N 1.4503 0.2992 0.1765
H 2.0307 3.4430 1.5977
F -2.4292 -1.3586 0.4753
C 0.0585 0.1522 0.0257
C 1.8674 1.4048 0.6787

Rotational constants (GHz): 3.128, 0.525, 0.489

O=C(CC(F)(F)F)/N=C\c1ccccc1, C10H8F3NO

23
O=C(CC(F)(F)F)/N=C\c1ccccc1 C10H8F3NO
H 0.2395 -1.0351 -4.1019
H 2.2347 1.5575 0.7232
C -0.8694 1.1590 1.8437
C 0.8619 0.6428 -0.6708
O -1.7626 1.8823 1.4663
C 1.1953 1.2481 0.6270
C 1.9347 0.1874 -1.4425
C -1.1398 -0.0298 2.7555
F 0.1597 -1.6022 1.5602
C -1.0644 -1.3545 2.0408
C 0.4162 -0.5652 -3.1449
H 2.9437 0.3052 -1.0690
H -1.2785 0.8972 -0.6028
F -1.3737 -2.3541 2.8729
H -2.1459 0.0735 3.1519
C -0.6558 -0.0925 -2.3934
N 0.4755 1.4324 1.6592
H 2.5508 -0.7818 -3.2525
C 1.7150 -0.4231 -2.6695
H -1.6637 -0.1870 -2.7708
H -0.4174 -0.0553 3.5679
F -1.9143 -1.4149 1.0113
C -0.4412 0.5099 -1.1617

Rotational constants (GHz): 0.959, 0.437, 0.386

O=C(CC(F)F)/N=C/CF, C5H6F3NO

16
O=C(CC(F)F)/N=C/CF C5H6F3NO
C 0.2246 -0.7344 -0.0552
C 1.1884 1.3331 -0.1342
C -1.2241 -1.1363 -0.1651
H -1.8715 -0.2654 -0.0704
O 1.0616 -1.3944 0.5096
F 1.5890 3.6351 0.0502
H -1.3830 -1.5541 -1.1601
N 0.5289 0.4497 -0.7649
H 1.4576 1.2221 0.9182
C -1.5972 -2.1578 0.8742
F -2.8515 -2.6167 0.6233
H -0.9185 -3.0050 0.9223
H 1.0532 2.7793 -1.7005
H 2.7053 2.4453 -1.1203
F -1.6247 -1.5692 2.0981
C 1.6619 2.5687 -0.8252

Rotational constants (GHz): 3.223, 0.470, 0.461

O=C(CC(F)F)/N=C/CO, C5H7F2NO2

17
O=C(CC(F)F)/N=C/CO C5H7F2NO2
F -0.7077 -3.1631 0.5269
C 1.2623 1.0838 0.4633
C -1.7665 -2.3953 0.1602
C 2.1075 2.1824 -0.0843
F -2.4796 -3.1076 -0.7511
H 0.6741 2.3949 -1.3307
H 3.0709 1.7538 -0.3813
H -2.1070 -0.5980 -0.9356
C -1.2698 -1.1282 -0.4799
H 2.3132 2.8862 0.7293
N 0.1426 0.8179 -0.0783
O 1.5106 2.8449 -1.1613
O -0.8044 -0.2854 1.7141
H -0.5684 -1.3723 -1.2768
H 1.6345 0.5256 1.3235
H -2.3856 -2.2329 1.0382
C -0.6269 -0.2068 0.5237

Rotational constants (GHz): 3.331, 0.514, 0.488

O=C(CC(F)F)/N=C/F, C4H4F3NO

13
O=C(CC(F)F)/N=C/F C4H4F3NO
H -1.2430 -2.3898 -0.9671
N 0.5906 -1.6434 -0.2748
F 0.3410 -3.5209 -1.4445
C -0.1643 -2.4511 -0.8608
H -0.6217 1.8425 1.5388
O -0.9942 -0.6953 1.1092
F -1.2577 2.0553 -0.3301
H 1.5654 0.7631 0.6884
C 0.6350 0.7568 0.1189
F 0.5169 3.0642 0.4503
C -0.2176 1.9246 0.5335
C -0.0504 -0.5598 0.3717
H 0.8998 0.8538 -0.9333

Rotational constants (GHz): 4.325, 0.665, 0.646